Calculated vibrations of Cc1cccc(SC[C@H]2CCC[C@@H](C(=O)Nc3ccccc3)S2)c1, C20H23NOS2 (isolated molecules, harmonic)

Vibrational wavenumbers, cm⁻¹: 12, 18, 22, 31, 40, 41, 54, 59, 91, 102, 138, 165, 184, 196, 211, 237, 244, 267, 289, 312, 329, 349, 385, 401, 409, 413, 426, 445, 450, 488, 517, 526, 542, 554, 617, 624, 653, 694, 699, 704, 706, 732, 752, 766, 773, 794, 848, 854, 858, 873, 886, 908, 917, 922, 928, 939, 985, 990, 995, 996, 1006, 1013, 1016, 1017, 1049, 1052, 1066, 1079, 1104, 1106, 1109, 1112, 1129, 1147, 1166, 1173, 1184, 1199, 1221, 1243, 1250, 1257, 1266, 1277, 1286, 1300, 1313, 1336, 1338, 1340, 1347, 1357, 1378, 1391, 1394, 1418, 1440, 1457, 1476, 1478, 1487, 1496, 1497, 1501, 1514, 1534, 1580, 1621, 1641, 1647, 1653, 1746, 3017, 3024, 3026, 3029, 3039, 3040, 3065, 3067, 3081, 3087, 3097, 3108, 3129, 3167, 3174, 3185, 3186, 3186, 3196, 3201, 3210, 3256, 3564
Zero-point energy: 1021.0 kJ/mol
Entropy at 298.15 K (vibrations below 60 cm^-1 counted as 60): 673.5 J/(mol K)
Rotational constants (GHz): 0.356, 0.097, 0.093